Enthalpies of isomers, calculated (gas phase, 298.15 K, machine-learned potential, ±0.03 eV):

C6H9NO:

isomer	ΔH relative to the lowest isomer listed (eV)
C#CN1CC[C@H](O)C1	1.764
CC(=O)N[C@H]1C=C1C	1.207
COC/C=C(/C)C#N	0.683
C/N=C/C=C/C(C)=O	0.460
C/C=C(\O)CCC#N	0.000

C7H13BN2O3Si:

isomer	ΔH relative to the lowest isomer listed (eV)
C[Si](C)(C)OB(O)C(=O)c1cc[nH]n1	0.508
C[Si](C)(C)n1cnc(B(O)O)c1C=O	0.000

C11H12N2O:

isomer	ΔH relative to the lowest isomer listed (eV)
C#Cc1cncnc1CO[C@H](C)C=C	3.903
CN(C)[C@H]1O[C@@H]1c1ccc(C#N)cc1	2.649
C#C[C@H](CN)NC(=O)c1ccccc1	2.373
NCc1cc(Cc2ccccc2)on1	2.351
Cc1ccc(-c2cc(CN)no2)cc1	2.171
CC(=O)NC1=C[C@H](c2ccncc2)C1	1.935
C#Cc1cc(CC)nc(NC(C)=O)c1	1.831
OCc1cc(Cc2ccccc2)[nH]n1	1.529
CN(C)c1ccc2c(C=O)c[nH]c2c1	1.375
COc1ccc2ccc(CN)nc2c1	1.175
Nc1ccc(-c2ccc(CO)[nH]2)cc1	1.003
CC(=O)Nc1cccc2cc(C)[nH]c12	0.000